Bond strengths, computed (gas phase, 298.15 K, some bonds left out, ±2 kJ/mol):

Cc1ccc(C(=N)C[N+](=O)[O-])cc1:

bond: radicals formed, bond dissociation enthalpy (kJ/mol)
- C-N: [CH2]C(=N)c1ccc(C)cc1 + O=[N+][O-], 208.7
- C-C: Cc1ccc([C]=N)cc1 + [CH2][N+](=O)[O-], 358.5
- C-H: [CH2]c1ccc(C(=N)C[N+](=O)[O-])cc1 + [H], 372.9
- N-H: Cc1ccc(C(=[N])C[N+](=O)[O-])cc1 + [H], 388.3
- C-H: Cc1ccc(C(=N)[CH][N+](=O)[O-])cc1 + [H], 392.6
- C-C: [CH3] + N=C(C[N+](=O)[O-])c1cc[c]cc1, 436.0
- C-C: Cc1cc[c]cc1 + N=[C]C[N+](=O)[O-], 439.4
- C-H: Cc1c[c]c(C(=N)C[N+](=O)[O-])cc1 + [H], 469.8
- C-H: Cc1[c]cc(C(=N)C[N+](=O)[O-])cc1 + [H], 472.5

CP(C)c1ncno1:

- C-P: [CH3] + C[P]c1ncno1, 302.8
- C-P: C[P]C + [c]1ncno1, 395.7
- C-H: [CH2]P(C)c1ncno1 + [H], 413.9
- C-H: CP(C)c1n[c]no1 + [H], 495.8

COOCC=CCC(N)=O:

- O-O: C[O] + NC(=O)CC=CC[O], 168.5
- C-O: CO[O] + [CH2]C=CCC(N)=O, 230.7
- C-O: [CH3] + NC(=O)CC=CCO[O], 282.3
- C-C: [CH2]C=CCOOC + N[C]=O, 310.3
- C-H: COOCC=C[CH]C(N)=O + [H], 354.5
- C-C: [CH]=CCOOC + [CH2]C(N)=O, 418.7
- C-N: COOCC=CC[C]=O + [NH2], 420.3
- C-H: COOCC=[C]CC(N)=O + [H], 454.4
- C-H: COOC[C]=CCC(N)=O + [H], 461.2
- N-H: COOCC=CCC([NH])=O + [H], 480.7

CS(=O)(=O)CC(O)=CC(=O)O:

- C-S: C[S](=O)=O + [CH2]C(O)=CC(=O)O, 246.8
- C-S: [CH3] + O=C(O)C=C(O)C[S](=O)=O, 304.9
- C-H: CS(=O)(=O)[CH]C(O)=CC(=O)O + [H], 388.9
- O-H: CS(=O)(=O)CC([O])=CC(=O)O + [H], 396.9
- C-H: [CH2]S(=O)(=O)CC(O)=CC(=O)O + [H], 437.7
- C-C: [CH2]S(C)(=O)=O + O=C(O)C=[C]O, 440.2
- C-O: CS(=O)(=O)CC(O)=C[C]=O + [OH], 472.6
- O-H: CS(=O)(=O)CC(O)=CC([O])=O + [H], 476.5
- C-C: [CH]=C(O)CS(C)(=O)=O + O=[C]O, 480.7
- C-H: CS(=O)(=O)CC(O)=[C]C(=O)O + [H], 495.2
- C-O: CS(=O)(=O)C[C]=CC(=O)O + [OH], 497.6